## Bond strengths (computed, gas phase, 298.15 K, some bonds left out, ±0.019 eV)

### C=CC(C)CN(C)C

bond,radicals formed,bond dissociation enthalpy (eV)
C-C,C=C[CH]C + [CH2]N(C)C,2.829
C-C,C=C[CH]CN(C)C + [CH3],3.239
C-N,C=CC(C)C[N]C + [CH3],3.369
C-N,[CH2]C(C)C=C + C[N]C,3.450
C-H,C=C[C](C)CN(C)C + [H],3.571
C-H,C=CC(C)[CH]N(C)C + [H],3.984
C-H,[CH2]N(C)CC(C)C=C + [H],4.018
C-C,[CH]=C + C[CH]CN(C)C,4.276
C-H,[CH2]C(C=C)CN(C)C + [H],4.409
C-H,C=[C]C(C)CN(C)C + [H],4.679
C-H,[CH]=CC(C)CN(C)C + [H],4.808

### CN(C)CC=C=O

bond,radicals formed,bond dissociation enthalpy (eV)
C-N,C[N]C + [CH2]C=C=O,2.988
C-N,[CH3] + C[N]CC=C=O,3.477
C-C,[CH2]N(C)C + [CH]=C=O,3.670
C-H,CN(C)[CH]C=C=O + [H],3.783
C-H,[CH2]N(C)CC=C=O + [H],4.019
C-H,CN(C)C[C]=C=O + [H],4.407

### NCC=NCF

bond,radicals formed,bond dissociation enthalpy (eV)
C-N,[NH2] + [CH2]C=NCF,3.265
C-H,N[CH]C=NCF + [H],3.276
C-N,[N]=CCN + [CH2]F,3.531
C-C,[CH2]N + [CH]=NCF,3.748
C-H,NCC=N[CH]F + [H],3.750
C-H,NC[C]=NCF + [H],4.316
N-H,[NH]CC=NCF + [H],4.352
C-F,[CH2]N=CCN + [F],4.577

### CC(=NO)S(C)=O

bond,radicals formed,bond dissociation enthalpy (eV)
C-S,CC(=NO)[S]=O + [CH3],2.214
C-S,C[C]=NO + C[S]=O,2.439
O-H,CC(=N[O])S(C)=O + [H],3.644
C-H,[CH2]C(=NO)S(C)=O + [H],3.838
C-C,[CH3] + CS(=O)[C]=NO,4.238
C-H,[CH2]S(=O)C(C)=NO + [H],4.389